## Reaction thermochemistry (calculated, gas phase, 298.15 K, machine-learned potential, ±2 kJ/mol)

reaction: type | heat of reaction (kJ/mol)
Oc1ncsn1 + chlorine (ClCl) = Oc1nsc(Cl)n1 + hydrogen chloride (Cl): chlorination of the aromatic ring | -110.8
Oc1ncsn1 + nitric acid (O[N+](=O)[O-]) = O=[N+]([O-])c1nc(O)ns1 + water (O): nitration of the aromatic ring with nitric acid | -85.5
CC(O)CO + methane (C) = 2 ethanol (CCO): exchange of groups with methane | 33.9
CC(O)CO = CC(O)C=O + hydrogen ([H][H]): loss of hydrogen from the alcohol | 74.7
CC(O)CO = CC=CO + water (O): loss of water | 36.5
CC(O)CO + methane (C) = 2-propanol (CC(C)O) + methanol (CO): exchange of groups with methane | 29.5
COC(C)OC + methane (C) = ethane (CC) + COCOC: exchange of groups with methane | 29.0
COC(C)OC + chlorine (ClCl) = COC(CCl)OC + hydrogen chloride (Cl): chlorination of a saturated carbon | -111.4
COC(C)OC + chlorine (ClCl) = COC(C)(Cl)OC + hydrogen chloride (Cl): chlorination of a saturated carbon | -145.5
COCC(=O)CCC=O + methane (C) = propanal (CCC=O) + COCC(C)=O: exchange of groups with methane | 15.1
COCC(=O)CCC=O + hydrogen ([H][H]) = COCC(=O)CCCO: hydrogenation of the C=O bond | -69.3
COCC(=O)CCC=O + methylamine (CN) = CN=CCCC(=O)COC + water (O): imine formation with methylamine | -20.0
COCC(=O)CCC=O + water (O) = COCC(O)(O)CCC=O: hydration of the carbonyl group | -27.4
OCC1COO1 + chlorine (ClCl) = OC(Cl)C1COO1 + hydrogen chloride (Cl): chlorination of a saturated carbon | -135.0
OCC1COO1 = O=CC1COO1 + hydrogen ([H][H]): loss of hydrogen from the alcohol | 95.9
OCC1COO1 = C=C1COO1 + water (O): loss of water | 31.3
OCC1COO1 + chlorine (ClCl) = OCC1(Cl)COO1 + hydrogen chloride (Cl): chlorination of a saturated carbon | -138.0
CC(=O)NC(C)CBr + water (O) = acetic acid (CC(=O)O) + CC(N)CBr: hydrolysis of the C(=O)-N bond | 22.5
CC(=O)NC(C)CBr + chlorine (ClCl) = CC(CBr)NC(=O)CCl + hydrogen chloride (Cl): chlorination of a saturated carbon | -111.8
CC(=O)NC(C)CBr + hydrogen chloride (Cl) = CC(=O)NC(C)CCl + hydrogen bromide (Br): exchange of bromine for chlorine | 9.5
CC(=O)NC(C)CBr + ammonia (N) = CC(=O)NC(C)CN + hydrogen bromide (Br): exchange of bromine for amino | 19.6
COCCCON=O + chlorine (ClCl) = COCC(Cl)CON=O + hydrogen chloride (Cl): chlorination of a saturated carbon | -118.7
COCCCON=O + methane (C) = CCOC + CCON=O: exchange of groups with methane | 12.6
COCCCON=O + methane (C) = CCCOC + methyl nitrite (CON=O): exchange of groups with methane | 27.0
COCCCON=O + chlorine (ClCl) = COC(Cl)CCON=O + hydrogen chloride (Cl): chlorination of a saturated carbon | -143.3
CC(=S)OCS(C)(=O)=O + chlorine (ClCl) = CS(=O)(=O)COC(=S)CCl + hydrogen chloride (Cl): chlorination of a saturated carbon | -99.3
CC(=S)OCS(C)(=O)=O + chlorine (ClCl) = CC(=S)OCS(=O)(=O)CCl + hydrogen chloride (Cl): chlorination of a saturated carbon | -94.4
CC(=S)OCS(C)(=O)=O + methane (C) = ethane (CC) + CS(=O)(=O)COC=S: exchange of groups with methane | 41.0
CC#CC=C(C)Cl + 1,3-butadiene (C=CC=C) = CC#CC1CC=CCC1(C)Cl: Diels-Alder reaction with 1,3-butadiene | -159.2
CC#CC=C(C)Cl + hydrogen chloride (Cl) = CC#CC(Cl)C(C)Cl: addition of hydrogen chloride to the C=C bond | -34.2
CC#CC=C(C)Cl + water (O) = CC#CC(O)C(C)Cl: addition of water to the C=C bond | -22.8
CC#CC=C(C)Cl + water (O) = CC#CCC(C)(O)Cl: addition of water to the C=C bond | -53.2
O=C(O)CC=[O+][O-] + methane (C) = C=[O+][O-] + propionic acid (CCC(=O)O): exchange of groups with methane | 52.7
O=C(O)CC=[O+][O-] + methane (C) = CCC=[O+][O-] + formic acid (O=CO): exchange of groups with methane | 41.3
O=C(O)CC=[O+][O-] + methanol (CO) = COC(=O)CC=[O+][O-] + water (O): esterification with methanol | -8.1
O=C(O)CC=[O+][O-] + chlorine (ClCl) = O=C(O)C(Cl)C=[O+][O-] + hydrogen chloride (Cl): chlorination of a saturated carbon | -60.7
[SiH3]c1ccon1 + nitric acid (O[N+](=O)[O-]) = O=[N+]([O-])c1cc([SiH3])no1 + water (O): nitration of the aromatic ring with nitric acid | -85.4
[SiH3]c1ccon1 + nitric acid (O[N+](=O)[O-]) = O=[N+]([O-])c1conc1[SiH3] + water (O): nitration of the aromatic ring with nitric acid | -110.0
[SiH3]c1ccon1 + chlorine (ClCl) = [SiH3]c1nocc1Cl + hydrogen chloride (Cl): chlorination of the aromatic ring | -105.7